## Calculated interaction energies (gas phase, molecules kept rigid in the shapes that they have in contact, zero with the same shapes far apart, from a machine-learned potential, ±0.4 kJ/mol)

### [SH-] (hydrosulfide) and C (methane), S···H

distance (Å)  energy (kJ/mol)
2.46          -7
2.66          -10
2.86          -11
3.06          -10
3.26          -9
3.56          -8
3.86          -6
4.36          -4
4.86          -2
5.86          -1
6.86          0
8.86          0

### c1ccsc1 (thiophene) and C1=CCC=C1 (cyclopentadiene), S···C

distance (Å)  energy (kJ/mol)
3.10          -6
3.30          -13
3.50          -15
3.70          -14
3.90          -12
4.20          -9
4.50          -7
5.00          -4
5.50          -2
6.50          -1
7.50          0
9.50          0